**Calculated bond strengths (gas phase, 298.15 K, ±0.5 kcal/mol)**

**C[Si](C)(C)C=CN**

| bond | radicals formed | bond dissociation enthalpy (kcal/mol) |
| --- | --- | --- |
| C-Si | [CH3] + C[Si](C)C=CN | 91.0 |
| C-Si | C[Si](C)C + [CH]=CN | 105.5 |
| C-N | [CH]=C[Si](C)(C)C + [NH2] | 101.1 |
| C-H | [CH2][Si](C)(C)C=CN + [H] | 101.2 |
| C-H | C[Si](C)(C)[C]=CN + [H] | 105.0 |
| C-H | C[Si](C)(C)C=[C]N + [H] | 106.1 |
| N-H | C[Si](C)(C)C=C[NH] + [H] | 90.0 |

**C[Si](C)(C)C=Cc1ccccc1**

| bond | radicals formed | bond dissociation enthalpy (kcal/mol) |
| --- | --- | --- |
| C-Si | [CH3] + C[Si](C)C=Cc1ccccc1 | 90.6 |
| C-Si | C[Si](C)C + [CH]=Cc1ccccc1 | 102.5 |
| C-C | [CH]=C[Si](C)(C)C + [c]1ccccc1 | 113.6 |
| C-H | [CH2][Si](C)(C)C=Cc1ccccc1 + [H] | 101.3 |
| C-H | C[Si](C)(C)[C]=Cc1ccccc1 + [H] | 102.4 |
| C-H | C[Si](C)(C)C=[C]c1ccccc1 + [H] | 99.9 |
| C-H | C[Si](C)(C)C=Cc1[c]cccc1 + [H] | 112.1 |
| C-H | C[Si](C)(C)C=Cc1c[c]ccc1 + [H] | 112.5 |
| C-H | C[Si](C)(C)C=Cc1cc[c]cc1 + [H] | 112.9 |

**Cc1ccc(C=CB(O)O)cc1**

| bond | radicals formed | bond dissociation enthalpy (kcal/mol) |
| --- | --- | --- |
| C-C | [CH3] + OB(O)C=Cc1cc[c]cc1 | 103.6 |
| C-C | Cc1cc[c]cc1 + [CH]=CB(O)O | 115.2 |
| C-B | [CH]=Cc1ccc(C)cc1 + O[B]O | 116.6 |
| B-O | Cc1ccc(C=C[B]O)cc1 + [OH] | 149.7 |
| C-H | [CH2]c1ccc(C=CB(O)O)cc1 + [H] | 87.8 |
| C-H | Cc1[c]cc(C=CB(O)O)cc1 + [H] | 112.4 |
| C-H | Cc1c[c]c(C=CB(O)O)cc1 + [H] | 112.0 |
| C-H | Cc1ccc([C]=CB(O)O)cc1 + [H] | 101.0 |
| C-H | Cc1ccc(C=[C]B(O)O)cc1 + [H] | 104.9 |
| O-H | Cc1ccc(C=CB([O])O)cc1 + [H] | 117.1 |